## Heats of reaction (computed, gas phase, 298.15 K, machine-learned potential, ±0.6 kcal/mol)

| reaction | heat of reaction (kcal/mol) |
| --- | --- |
| CC(=O)NC#CC1CS1 + ClCl (chlorine) = CC(=O)NC#CC1(Cl)CS1 + Cl (hydrogen chloride) | -25.3 |
| CC(=O)NC#CC1CS1 + ClCl (chlorine) = O=C(CCl)NC#CC1CS1 + Cl (hydrogen chloride) | -24.1 |